Conformers of CC(=O)c1cc2cccc(C(N)=O)c2[nH]1 (calculated, gas phase, atoms numbered as in the SMILES, hydrogens last, from a machine-learned potential, ±0.004 eV):

conformer,shape,energy above the lowest (eV)
1,C1-C2-C4-C5 -1°; C9-C10-C11-N12 9°; C10-C11-N12-H23 172°; hydrogen bond N15-H···O13 2.15 Å,0.000
2,C1-C2-C4-C5 -180°; C9-C10-C11-N12 -8°; C10-C11-N12-H23 -17°; hydrogen bond N15-H···O13 2.07 Å,0.093
3,C1-C2-C4-C5 0°; C9-C10-C11-N12 153°; C10-C11-N12-H23 -170°,0.138
4,C1-C2-C4-C5 -178°; C9-C10-C11-N12 -153°; C10-C11-N12-H23 34°,0.317